Calculated geometry (gas phase, Å, at the energy minimum)

24
C10H11NOSi
C 1.7431 -1.8078 2.4485
O 0.5834 1.4629 -1.4235
Si -1.6806 1.4375 -3.6170
H -2.6790 1.8125 -1.3970
C -1.6813 1.9657 -1.8066
H 1.1890 -1.0170 -0.7927
C 0.6372 -1.1774 3.0253
C 1.9451 -1.7294 1.0710
C -0.6846 1.2240 -0.9891
C -0.0445 -0.3532 0.8455
H 2.7852 -2.2403 0.6235
H -1.8075 -0.0305 -3.6986
N 3.3977 -3.1397 3.9336
H -0.4433 1.8631 -4.2923
H -2.0348 0.3893 0.3418
H 1.2102 1.0646 -0.8105
C -0.2401 -0.4620 2.2294
C 1.0544 -1.0164 0.2810
H 0.4772 -1.2497 4.0913
H -2.8372 2.0646 -4.2864
C -0.9969 0.4181 0.0416
H -1.4605 3.0354 -1.7678
C 2.6583 -2.5452 3.2688
H -1.0904 0.0309 2.6803
SMILES: N#Cc1ccc(/C=C(\O)C[SiH3])cc1

27
C12H11NO3
H -0.0039 -1.1847 2.4228
C -2.1512 -0.0411 0.1210
C -1.1265 0.0300 1.0636
C -3.4431 3.4450 0.1445
C -0.2851 -1.1741 1.3672
C -2.9163 1.0748 -0.1872
H -1.4409 3.3130 1.8956
C -1.6338 2.3722 1.4012
H 2.8610 0.4250 -1.6767
O 2.9064 -2.8153 -1.4741
N -4.0760 4.3825 -0.1050
O 2.8333 -1.4445 -3.2350
H -0.8548 -2.0886 1.1926
H 2.8882 -2.3007 -3.6802
C -0.8790 1.2477 1.6982
H -3.7109 1.0145 -0.9163
C -2.6567 2.2862 0.4546
H -2.3506 -0.9805 -0.3770
O 1.7246 -2.3283 0.9780
C 2.7063 -0.4605 -1.0687
H 3.5047 -0.5180 -0.3256
C 2.8309 -1.6914 -1.9213
H 2.3170 -2.6054 0.2586
C 1.3633 -0.4025 -0.3813
C 0.9876 -1.2643 0.5730
H 0.6903 0.3953 -0.6523
H -0.0848 1.3137 2.4298
SMILES: N#Cc1ccc(C/C(O)=C/CC(=O)O)cc1

28
C12H13NO2
N -4.5198 2.6729 -3.0138
H -0.9932 2.2464 1.3679
C 1.5012 -1.5929 0.9523
C 2.9565 -1.6764 0.5796
H 3.5610 -1.0904 1.2779
H 0.9355 -2.5124 1.0077
H 2.6051 -1.6381 -1.5475
H -2.4088 3.3579 -0.3327
H -0.9242 -1.4321 1.9001
H 3.2904 -2.7101 0.6682
H -3.5253 -0.4690 -1.8971
C -3.0501 1.5122 -1.2210
C 3.2858 -1.1927 -0.8199
H -2.1116 -1.5723 -0.1937
C -2.1766 -0.4926 -0.2223
C -1.4616 0.2627 0.7064
O 3.1478 0.2322 -0.8222
H 4.3120 -1.4574 -1.0825
C -2.9692 0.1197 -1.1821
C -0.5746 -0.4176 1.7179
C -2.3391 2.2804 -0.2970
C -3.8647 2.1544 -2.2112
H -0.6127 0.1290 2.6623
H 2.1383 0.7656 0.5840
H 3.0902 0.5497 -1.7239
C 0.8544 -0.4621 1.2635
C -1.5523 1.6541 0.6577
O 1.4056 0.7788 1.2213
SMILES: N#Cc1ccc(C/C(O)=C/CCO)cc1

28
C12H13NO2
N -3.4515 -4.5034 -1.8704
H -1.5404 -0.0274 0.9777
H 0.6028 2.3081 1.8387
C -1.7171 -2.9210 -0.7704
O 2.4865 -0.0470 -0.9032
C 1.1670 -0.2846 1.0272
H 1.6225 -2.6055 -0.3126
H 2.8423 0.5652 -1.5524
C -0.3561 -3.2254 -0.8402
C 0.8640 2.8508 0.9311
H 2.1521 2.5076 -0.8234
H -0.0338 -4.1201 -1.3526
H -0.9576 4.0062 0.9934
C 1.7581 0.6555 0.0197
O -1.3060 2.3134 -0.0346
C -2.6773 -3.7961 -1.3784
H -0.8296 1.7128 -0.6154
H 1.9846 -0.8698 1.4527
C 0.1539 -1.2193 0.4095
H 1.4736 3.7066 1.2309
C -1.2081 -0.9263 0.4760
C 0.5682 -2.3760 -0.2523
C 1.6436 1.9889 -0.0139
C -2.1434 -1.7687 -0.1098
H 0.7035 0.2800 1.8310
H -3.1976 -1.5386 -0.0586
H -0.1839 3.9651 -0.5934
C -0.4205 3.3690 0.2939
SMILES: N#Cc1ccc(C/C(O)=C\CCO)cc1

24
C11H10FNO
H -2.5814 -2.1151 -0.5490
C 2.3190 2.5317 2.8710
H 1.0872 -1.3298 -2.8607
H 1.0424 0.2016 3.0712
C 1.2341 2.6003 0.6767
C 0.8597 0.7058 2.1337
C 0.4039 2.0223 -0.2737
H -2.1614 -3.7630 -1.0378
C -0.2037 0.7932 -0.0332
C -1.0923 0.1518 -1.0731
C -0.6842 -2.3102 -1.5401
H 0.2319 2.5287 -1.2133
H -0.4205 -0.8263 1.3618
H -0.0574 -3.0445 -2.0336
C -0.4048 -1.0118 -1.7162
C 1.4619 1.9413 1.8842
C -1.7639 -2.8228 -0.6622
F -1.2791 -3.0858 0.6283
H 1.7056 3.5537 0.4889
N 3.0123 3.0059 3.6685
O 0.6116 -0.5736 -2.5060
H -1.3325 0.8790 -1.8487
H -2.0223 -0.1706 -0.6126
C 0.0342 0.1384 1.1761
SMILES: N#Cc1ccc(C/C(O)=C\CF)cc1

31
C16H13NO
C 1.7257 1.2224 4.4111
H 2.1444 1.3794 5.3947
C 0.3064 -1.8063 -3.3106
C -1.7824 -2.3840 -2.2358
C -0.5163 1.5074 -0.2424
C 2.4296 0.4921 3.4575
H -0.2428 2.9513 0.9689
C -0.0690 1.5234 2.8297
C -0.5153 -4.1115 -3.4257
H -2.1318 1.5883 -1.5908
H 2.4428 -0.2788 1.4567
C -0.6656 -2.7542 -2.9874
H -2.5322 -3.1227 -1.9929
C -0.9499 -0.1150 -2.1202
C 0.6370 0.8091 1.8543
C 0.1578 -0.4973 -2.8758
C 1.8905 0.2876 2.1949
H -2.7787 -0.7846 -1.2221
C 0.0909 0.5767 0.5079
C -1.9165 -1.0714 -1.8092
H 0.9125 0.2375 -3.1223
N -0.3905 -5.2091 -3.7743
H 3.4003 0.0824 3.6988
H 1.1655 -2.0992 -3.8961
C 0.4735 1.7329 4.0940
H -1.0682 1.8799 2.6131
H 0.2316 -0.4019 0.0718
H -0.0924 2.2814 4.8340
C -1.0808 1.2918 -1.6167
O -0.6943 2.8057 0.1302
H -0.5819 1.9866 -2.2955
SMILES: N#Cc1ccc(C/C(O)=C/c2ccccc2)cc1